## Calculated bonds broken and formed (isolated molecules, 298.15 K, bond dissociation enthalpies in kJ/mol, machine-learned potential, ±2 kJ/mol)

CSC1CCCC1C=O + [H][H] -> CS + O=CC1CCCC1
Broken: S-C in CSC1CCCC1C=O 295.3, H-H in [H][H] 435.4
Formed: S-H in CS 360.3, C-H in O=CC1CCCC1 405.0
ΔH = 730.7 - 765.3 = -34.6 kJ/mol